**Computed conformers (isolated molecules, atoms numbered as in the SMILES, hydrogens last, from a machine-learned potential, ±0.4 kJ/mol)**

C(=C\C1CCOCC1)/c1ccccc1

conformer: shape | ΔE (kJ/mol)
1: C1-C2-C3-C4 -118°; C2-C1-C9-C10 -11°; C2 on C3 equatorial | 0.00
2: C1-C2-C3-C4 -118°; C2-C1-C9-C10 13° | 24.25
3: C1-C2-C3-C4 120°; C2-C1-C9-C10 162° | 26.74
4: C1-C2-C3-C4 -4°; C2-C1-C9-C10 161° | 31.41

C(=C/[C@@H]1CCS[C@@H]2CC[C@@H]3CCC[C@@]312)/c1ncnc2ccnnc12

1: C1-C2-C3-C4 -110°; C2-C1-C15-N16 11°; C2 on C3 axial; C8 on C7 axial; C13 on C14 axial; C10 on C14 equatorial | 0.00
2: C1-C2-C3-C4 -109°; C2-C1-C15-N16 20°; C2 on C3 axial; C8 on C7 axial; C13 on C14 axial; C10 on C14 equatorial | 0.13

C(=C/[C@@H]1CCS[C@@H]2CC[C@@H]3CCC[C@]312)/c1ncnc2ccnnc12

1: C1-C2-C3-C4 -128°; C2-C1-C15-N16 -11°; C2 on C3 equatorial; C8 on C7 equatorial; C13 on C14 axial; C10 on C14 equatorial | 0.00
2: C1-C2-C3-C4 -129°; C2-C1-C15-N16 -3°; C2 on C3 equatorial; C8 on C7 equatorial; C13 on C14 axial; C10 on C14 equatorial | 0.23
3: C1-C2-C3-C4 -129°; C2-C1-C15-N16 -11°; C2 on C3 equatorial; C8 on C7 equatorial; C13 on C14 axial; C10 on C14 equatorial | 5.99
4: C1-C2-C3-C4 -98°; C2-C1-C15-N16 128°; C2 on C3 equatorial; C8 on C7 equatorial; C13 on C14 axial; C10 on C14 equatorial | 10.64
5: C1-C2-C3-C4 11°; C2-C1-C15-N16 49°; C2 on C3 equatorial; C8 on C7 equatorial; C13 on C14 axial; C10 on C14 equatorial | 20.23

C(=C/[C@@H]1CCS[C@H]2CC[C@@H]3CCC[C@]312)/c1ncnc2ccnnc12

1: C1-C2-C3-C4 -127°; C2-C1-C15-N16 -3°; C2 on C3 equatorial; C8 on C7 axial; C13 on C14 axial; C10 on C14 equatorial | 0.00
2: C1-C2-C3-C4 -116°; C2-C1-C15-N16 26° | 12.53
3: C1-C2-C3-C4 -125°; C2-C1-C15-N16 -13° | 13.36
4: C1-C2-C3-C4 -130°; C2-C1-C15-N16 -3° | 13.63

C(=C/[C@@H]1CCS[C@H]2CC[C@H]3CCC[C@]312)/c1ncnc2ccnnc12

1: C1-C2-C3-C4 -99°; C2-C1-C15-N16 19°; C2 on C3 equatorial; C8 on C7 axial; C13 on C14 axial; C10 on C14 equatorial | 0.00
2: C1-C2-C3-C4 -104°; C2-C1-C15-N16 15°; C2 on C3 equatorial; C8 on C7 axial; C13 on C14 axial; C10 on C14 equatorial | 0.20
3: C1-C2-C3-C4 -103°; C2-C1-C15-N16 24°; C2 on C3 equatorial; C8 on C7 axial; C13 on C14 axial; C10 on C14 equatorial | 0.36
4: C1-C2-C3-C4 -105°; C2-C1-C15-N16 17° | 12.82
5: C1-C2-C3-C4 -76°; C2-C1-C15-N16 129°; C2 on C3 equatorial; C8 on C7 axial; C13 on C14 axial; C10 on C14 equatorial | 15.48

C(=C\[C@@H]1CCSCO1)/[C@@H]1CCNC1

1: C1-C2-C3-C4 120°; C2-C1-C9-C10 -124°; C2 on C3 equatorial | 0.00
2: C1-C2-C3-C4 -114°; C2-C1-C9-C10 -118°; C2 on C3 equatorial | 0.26
3: C1-C2-C3-C4 118°; C2-C1-C9-C10 123°; C2 on C3 equatorial | 4.95
4: C1-C2-C3-C4 -113°; C2-C1-C9-C10 125°; C2 on C3 equatorial | 5.29
5: C1-C2-C3-C4 -3°; C2-C1-C9-C10 126°; C2 on C3 equatorial | 8.11